**Computed reaction enthalpies from bond strengths (gas phase, 298.15 K, bond dissociation enthalpies in kcal/mol, machine-learned potential, ±0.5 kcal/mol)**

CC1CCN(F)CC1 + O (water) -> OCC1CCN(F)CC1 + [H][H] (hydrogen); broken C-H in CC1CCN(F)CC1 102.0, O-H in O (water) 118.6; formed C-O in OCC1CCN(F)CC1 93.4, H-H in [H][H] (hydrogen) 104.1; ΔH 220.6 - 197.5 = 23.1 kcal/mol